Isomers (calculated, gas phase, 298.15 K)

**C17H27N2PS2 (±1.3 kJ/mol)**

{"isomer": "CP(C)[C@@H]1CC[C@H](N(N)C#Cc2ccsc2)S[C@H]1C(C)(C)C", "enthalpy_above_the_lowest_of_these_kj_per_mol": 0.0}
{"isomer": "CP(C)[C@@H]1CC[C@@H](N(N)C#Cc2ccsc2)S[C@H]1C(C)(C)C", "enthalpy_above_the_lowest_of_these_kj_per_mol": 1.2}
{"isomer": "CP(C)[C@@H]1CC[C@H](N(N)C#Cc2ccsc2)S[C@@H]1C(C)(C)C", "enthalpy_above_the_lowest_of_these_kj_per_mol": 1.7}
{"isomer": "CP(C)[C@@H]1CC[C@@H](N(N)C#Cc2ccsc2)S[C@@H]1C(C)(C)C", "enthalpy_above_the_lowest_of_these_kj_per_mol": 5.1}

**C7H13FS (±0.8 kJ/mol)**

{"isomer": "CC(C)[C@@H]1CSC[C@@H]1F", "enthalpy_above_the_lowest_of_these_kj_per_mol": 0.0}
{"isomer": "CC(C)[C@@H]1CSC[C@H]1F", "enthalpy_above_the_lowest_of_these_kj_per_mol": 3.9}

**C7H11NO (±0.8 kJ/mol)**

{"isomer": "C#C[C@@H]1C[C@@H](CN)CO1", "enthalpy_above_the_lowest_of_these_kj_per_mol": 0.0}
{"isomer": "C#C[C@@H]1C[C@H](CN)CO1", "enthalpy_above_the_lowest_of_these_kj_per_mol": 2.9}

**C11H17N3O2S (±3 kJ/mol)**

{"isomer": "CC(=O)N[C@@H](C(C)=O)c1snnc1C(C)(C)C", "enthalpy_above_the_lowest_of_these_kj_per_mol": 0.0}
{"isomer": "O=S(=O)(Nc1ccccn1)[C@@H]1CCCCCN1", "enthalpy_above_the_lowest_of_these_kj_per_mol": 8.5}
{"isomer": "NCNc1[nH]cc2c1SCCC[C@@H]2C(=O)CO", "enthalpy_above_the_lowest_of_these_kj_per_mol": 10.7}
{"isomer": "CN(c1ccncc1)[C@@H]1CCC[C@H]1S(N)(=O)=O", "enthalpy_above_the_lowest_of_these_kj_per_mol": 15.4}
{"isomer": "O=C[C@@]1(NCc2ccns2)CCC[C@@H](NO)C1", "enthalpy_above_the_lowest_of_these_kj_per_mol": 178.8}
{"isomer": "C[C@@H]1CC[C@](Cc2cnnnc2)(S(C)(=O)=O)C1", "enthalpy_above_the_lowest_of_these_kj_per_mol": 178.9}
{"isomer": "ONc1cc(CN2CC[C@@H]3SCCC[C@@H]32)no1", "enthalpy_above_the_lowest_of_these_kj_per_mol": 299.1}
{"isomer": "C#CN1CS[C@@H]2NC[C@]2(OCC)C[C@@H]1/C=N/O", "enthalpy_above_the_lowest_of_these_kj_per_mol": 495.9}